Electron affinities of radicals, calculated (gas phase, 298.15 K, from a machine-learned potential, ±0.5 kcal/mol)

radical: anion; electron affinity (kcal/mol)
COC(=O)[CH]C(=O)c1cccc(C(C)(C)C)c1: COC(=O)[CH-]C(=O)c1cccc(C(C)(C)C)c1; 66.5
C=CCC([NH])CC#N: C=CCC([NH-])CC#N; 36.0
C=CCC(N)[CH]C#N: C=CCC(N)[CH-]C#N; 38.3
[CH2]C(=O)C1CC([N+](=O)[O-])C(=O)O1: [CH2-]C(=O)C1CC([N+](=O)[O-])C(=O)O1; 68.9
CC(=O)[C]1CC([N+](=O)[O-])C(=O)O1: CC(=O)[C-]1CC([N+](=O)[O-])C(=O)O1; 55.5
COC(=O)[C](F)COC(C)=O: COC(=O)[C-](F)COC(C)=O; 47.5
[CH2]C(=O)OCC(F)C(=O)OC: [CH2-]C(=O)OCC(F)C(=O)OC; 48.8
CC(C)(C)C[N]C(=O)C[N+](=O)[O-]: CC(C)(C)C[N-]C(=O)C[N+](=O)[O-]; 77.8